Conformers of C(CCC1CC1)CCC1CC1, computed (isolated molecules, atoms numbered as in the SMILES, hydrogens last, from a machine-learned potential, ±0.4 kJ/mol):

conformer	shape	ΔE (kJ/mol)
1	C7-C1-C2-C3 -177°; C1-C2-C3-C4 -66°; C2-C3-C4-C5 -79°; C2-C1-C7-C8 179°; C1-C7-C8-C9 -179°	0.00
2	C7-C1-C2-C3 65°; C1-C2-C3-C4 175°; C2-C3-C4-C5 155°; C2-C1-C7-C8 176°; C1-C7-C8-C9 -179°	0.50
3	C7-C1-C2-C3 -65°; C1-C2-C3-C4 -62°; C2-C3-C4-C5 163°; C2-C1-C7-C8 -179°; C1-C7-C8-C9 -179°	0.94
4	C7-C1-C2-C3 178°; C1-C2-C3-C4 65°; C2-C3-C4-C5 149°; C2-C1-C7-C8 179°; C1-C7-C8-C9 64°	1.85
5	C7-C1-C2-C3 -173°; C1-C2-C3-C4 -65°; C2-C3-C4-C5 -80°; C2-C1-C7-C8 -65°; C1-C7-C8-C9 -177°	2.29